Electron affinities of radicals, computed (isolated molecules, 298.15 K, from a machine-learned potential, ±3 kJ/mol)

{"radical": "N#C[CH]C(=Cc1ccc([N+](=O)[O-])cc1)C1CC1", "anion": "N#C[CH-]C(=Cc1ccc([N+](=O)[O-])cc1)C1CC1", "electron_affinity_kj_per_mol": 259.5}